# Computed proton affinities of N#CN1CCOC(N)C1 (gas phase, 298.15 K, ±0.02 eV)

| ion formed | atom | proton affinity (eV) |
| --- | --- | --- |
| N#CN1CCOC([NH3+])C1 | N | 8.950 |
| [NH+]#CN1CCOC(N)C1 | N | 8.903 |
| N#C[NH+]1CCOC(N)C1 | N | 8.402 |